Calculated reaction enthalpies from bond strengths (isolated molecules, 298.15 K, bond dissociation enthalpies in kJ/mol, ±2 kJ/mol)

CP(C)C=CC1CC1OC(F)(F)F + hydrogen chloride (Cl) -> CP(C)C=CC1CC1(Cl)OC(F)(F)F + hydrogen ([H][H]); broken C-H in CP(C)C=CC1CC1OC(F)(F)F 446, Cl-H in hydrogen chloride (Cl) 431; formed C-Cl in CP(C)C=CC1CC1(Cl)OC(F)(F)F 363, H-H in hydrogen ([H][H]) 435; ΔH 877 - 798 = 79 kJ/mol